# Reaction enthalpies from bond strengths (computed, gas phase, 298.15 K, bond dissociation enthalpies in kcal/mol, machine-learned potential, ±0.4 kcal/mol)

C=CC=C[SiH3] + chlorine (ClCl) → hydrogen chloride (Cl) + [SiH3]C=CC=CCl
Broken: H-C in C=CC=C[SiH3] 111.8, Cl-Cl in chlorine (ClCl) 57.8
Formed: H-Cl in hydrogen chloride (Cl) 103.0, C-Cl in [SiH3]C=CC=CCl 95.8
ΔH = 169.6 - 198.8 = -29.2 kcal/mol